Computed positions (Å), relaxed molecules. Atoms in the order of the SMILES, hydrogens last

CC(=O)NCN(C)C(=O)CC#N:

atom  x (Å)   y (Å)   z (Å)
C1    2.596   -2.189  -0.076
C2    1.543   -1.406  -0.817
O3    1.136   -1.738  -1.916
N4    1.084   -0.293  -0.174
C5    0.114   0.581   -0.775
N6    -1.242  0.376   -0.299
C7    -1.944  -0.780  -0.840
C8    -1.888  1.172   0.587
O9    -3.049  1.011   0.914
C10   -1.111  2.347   1.202
C11   0.123   1.935   1.863
N12   1.099   1.553   2.348
H13   3.522   -2.138  -0.645
H14   2.286   -3.230  -0.038
H15   2.771   -1.821  0.931
H16   1.431   -0.067  0.743
H17   0.407   1.614   -0.612
H18   0.130   0.380   -1.845
H19   -2.313  -0.567  -1.842
H20   -1.256  -1.619  -0.893
H21   -2.782  -1.013  -0.192
H22   -1.783  2.795   1.929
H23   -0.877  3.096   0.447

Bonds of each atom but hydrogen, with their lengths:
C1: C2 1.507, H13 1.088, H14 1.087, H15 1.086
C2: C1 1.507, O3 1.218, N4 1.365
O3: C2 1.218
N4: C2 1.365, C5 1.437, H16 1.006
C5: N4 1.437, N6 1.452, H17 1.086, H18 1.089
N6: C5 1.452, C7 1.457, C8 1.355
C7: N6 1.457, H19 1.089, H20 1.086, H21 1.085
C8: N6 1.355, O9 1.217, C10 1.537
O9: C8 1.217
C10: C8 1.537, C11 1.459, H22 1.087, H23 1.089
C11: C10 1.459, N12 1.155
N12: C11 1.155

Double bonds: C2=O3, C8=O9
Triple bond: C11#N12

C=C[C@@H]1CC[C@H](S)C1:

atom  x (Å)   y (Å)   z (Å)
C1    -2.223  0.479   2.193
C2    -1.314  0.843   1.291
C3    -0.373  -0.090  0.604
C4    1.121   0.268   0.810
C5    1.828   -0.020  -0.532
C6    0.775   -0.738  -1.382
S7    1.168   -0.551  -3.140
C8    -0.529  -0.105  -0.922
H9    -2.885  1.199   2.651
H10   -2.327  -0.556  2.495
H11   -1.234  1.889   1.009
H12   -0.551  -1.101  0.978
H13   1.544   -0.310  1.630
H14   1.221   1.320   1.079
H15   2.101   0.915   -1.025
H16   2.737   -0.608  -0.423
H17   0.772   -1.802  -1.143
H18   0.169   -1.305  -3.612
H19   -0.585  0.917   -1.306
H20   -1.417  -0.643  -1.253

Bonds of each atom but hydrogen, with their lengths:
C1: C2 1.331, H9 1.080, H10 1.083
C2: C1 1.331, C3 1.493, H11 1.086
C3: C2 1.493, C4 1.550, C8 1.534, H12 1.093
C4: C3 1.550, C5 1.544, H13 1.089, H14 1.090
C5: C4 1.544, C6 1.532, H15 1.092, H16 1.088
C6: C5 1.532, S7 1.811, C8 1.521, H17 1.091
S7: C6 1.811, H18 1.338
C8: C3 1.534, C6 1.521, H19 1.093, H20 1.090

Double bond: C1=C2

CC(=O)O/C=C\[C@@H](F)C=O:

atom  x (Å)   y (Å)   z (Å)
C1    1.074   0.241   -2.861
C2    0.785   1.146   -1.708
O3    0.856   2.341   -1.698
O4    0.418   0.404   -0.615
C5    0.110   1.094   0.530
C6    -0.224  0.438   1.638
C7    -0.311  -1.046  1.734
F8    0.351   -1.472  2.881
C9    -1.754  -1.501  1.857
O10   -2.484  -1.620  0.908
H11   1.911   -0.407  -2.611
H12   1.309   0.834   -3.737
H13   0.210   -0.395  -3.051
H14   0.162   2.168   0.450
H15   -0.468  1.011   2.520
H16   0.142   -1.529  0.871
H17   -2.086  -1.705  2.891

Bonds of each atom but hydrogen, with their lengths:
C1: C2 1.494, H11 1.088, H12 1.084, H13 1.090
C2: C1 1.494, O3 1.197, O4 1.371
O3: C2 1.197
O4: C2 1.371, C5 1.372
C5: O4 1.372, C6 1.330, H14 1.078
C6: C5 1.330, C7 1.490, H15 1.080
C7: C6 1.490, F8 1.391, C9 1.518, H16 1.088
F8: C7 1.391
C9: C7 1.518, O10 1.203, H17 1.105
O10: C9 1.203

Double bonds: C2=O3, C5=C6, C9=O10

CO/C(Cc1ccncc1)=N/CC(=O)O:

atom  x (Å)   y (Å)   z (Å)
C1    1.512   -2.922  -0.011
O2    1.780   -1.539  -0.258
C3    1.026   -0.665  0.422
C4    1.345   0.753   0.033
C5    0.366   1.262   -0.997
C6    -0.443  2.365   -0.749
C7    -1.332  2.788   -1.732
N8    -1.465  2.191   -2.917
C9    -0.683  1.132   -3.147
C10   0.236   0.635   -2.235
N11   0.147   -1.058  1.249
C12   -0.665  -0.080  1.945
C13   -1.568  -0.765  2.962
O14   -2.299  -0.148  3.686
O15   -1.482  -2.098  2.976
H16   2.204   -3.466  -0.642
H17   0.484   -3.159  -0.271
H18   1.683   -3.158  1.037
H19   2.356   0.773   -0.371
H20   1.315   1.389   0.916
H21   -0.387  2.893   0.194
H22   -1.969  3.644   -1.555
H23   -0.800  0.658   -4.114
H24   0.839   -0.229  -2.482
H25   -0.070  0.652   2.497
H26   -1.314  0.472   1.263
H27   -0.817  -2.322  2.301

Bonds of each atom but hydrogen, with their lengths:
C1: O2 1.430, H16 1.083, H17 1.087, H18 1.088
O2: C1 1.430, C3 1.340
C3: O2 1.340, C4 1.505, N11 1.269
C4: C3 1.505, C5 1.509, H19 1.089, H20 1.089
C5: C4 1.509, C6 1.390, C10 1.394
C6: C5 1.390, C7 1.391, H21 1.082
C7: C6 1.391, N8 1.334, H22 1.082
N8: C7 1.334, C9 1.336
C9: N8 1.336, C10 1.387, H23 1.083
C10: C5 1.394, C9 1.387, H24 1.082
N11: C3 1.269, C12 1.449
C12: N11 1.449, C13 1.523, H25 1.093, H26 1.091
C13: C12 1.523, O14 1.200, O15 1.336
O14: C13 1.200
O15: C13 1.336, H27 0.974

Double bonds: C3=N11, C13=O14
Aromatic bonds: C5:C6, C5:C10, C6:C7, C7:N8, N8:C9, C9:C10

C=CC[C@@H]1CN1c1ccc(C(F)(F)F)cc1:

atom  x (Å)   y (Å)   z (Å)
C1    -0.675  0.899   4.279
C2    0.220   0.608   3.336
C3    0.730   -0.772  3.054
C4    0.373   -1.209  1.658
C5    1.258   -2.084  0.847
N6    1.177   -0.651  0.580
C7    0.538   -0.218  -0.593
C8    -0.488  0.726   -0.524
C9    -1.070  1.212   -1.685
C10   -0.633  0.757   -2.925
C11   -1.235  1.309   -4.178
F12   -1.196  0.427   -5.184
F13   -0.591  2.407   -4.605
F14   -2.515  1.660   -4.005
C15   0.390   -0.183  -3.001
C16   0.973   -0.670  -1.839
H17   -1.021  1.911   4.435
H18   -1.078  0.131   4.924
H19   0.612   1.397   2.704
H20   0.317   -1.479  3.776
H21   1.818   -0.793  3.146
H22   -0.690  -1.289  1.450
H23   2.197   -2.425  1.261
H24   0.787   -2.743  0.129
H25   -0.825  1.074   0.444
H26   -1.868  1.938   -1.628
H27   0.724   -0.540  -3.964
H28   1.769   -1.399  -1.892

Bonds of each atom but hydrogen, with their lengths:
C1: C2 1.332, H17 1.081, H18 1.081
C2: C1 1.332, C3 1.498, H19 1.084
C3: C2 1.498, C4 1.506, H20 1.092, H21 1.092
C4: C3 1.506, C5 1.485, N6 1.456, H22 1.086
C5: C4 1.485, N6 1.460, H23 1.081, H24 1.082
N6: C4 1.456, C5 1.460, C7 1.404
C7: N6 1.404, C8 1.396, C16 1.395
C8: C7 1.396, C9 1.387, H25 1.082
C9: C8 1.387, C10 1.391, H26 1.080
C10: C9 1.391, C11 1.496, C15 1.391
C11: C10 1.496, F12 1.338, F13 1.343, F14 1.338
F12: C11 1.338
F13: C11 1.343
F14: C11 1.338
C15: C10 1.391, C16 1.388, H27 1.080
C16: C7 1.395, C15 1.388, H28 1.081

Double bond: C1=C2
Aromatic bonds: C7:C8, C7:C16, C8:C9, C9:C10, C10:C15, C15:C16

CSC[C@@H](C(C)=O)C(=O)O:

atom  x (Å)   y (Å)   z (Å)
C1    -2.019  -1.647  -0.411
S2    -1.245  -0.419  -1.484
C3    0.497   -0.610  -1.052
C4    0.889   -0.022  0.312
C5    0.467   1.433   0.442
C6    0.833   2.349   -0.689
O7    -0.116  1.860   1.422
C8    0.475   -0.991  1.428
O9    0.744   -2.159  1.334
O10   -0.167  -0.499  2.481
H11   -3.046  -1.738  -0.758
H12   -1.516  -2.605  -0.510
H13   -2.025  -1.338  0.630
H14   1.045   -0.110  -1.850
H15   0.767   -1.663  -1.064
H16   1.986   -0.013  0.350
H17   0.123   2.198   -1.502
H18   1.830   2.130   -1.068
H19   0.771   3.378   -0.350
H20   -0.291  0.466   2.340

Bonds of each atom but hydrogen, with their lengths:
C1: S2 1.805, H11 1.088, H12 1.087, H13 1.086
S2: C1 1.805, C3 1.805
C3: S2 1.805, C4 1.536, H14 1.090, H15 1.087
C4: C3 1.536, C5 1.521, C8 1.535, H16 1.098
C5: C4 1.521, C6 1.501, O7 1.218
C6: C5 1.501, H17 1.090, H18 1.089, H19 1.085
O7: C5 1.218
C8: C4 1.535, O9 1.202, O10 1.328
O9: C8 1.202
O10: C8 1.328, H20 0.983

Double bonds: C5=O7, C8=O9

C=C(C#CC)/C=C\B(O)O:

atom  x (Å)   y (Å)   z (Å)
C1    1.943   -2.129  -0.121
C2    0.895   -1.284  -0.048
C3    1.097   0.101   -0.352
C4    1.295   1.258   -0.644
C5    1.470   2.665   -0.986
C6    -0.422  -1.820  0.314
C7    -1.595  -1.209  0.580
B8    -2.085  0.284   0.699
O9    -3.431  0.526   0.680
O10   -1.316  1.381   0.895
H11   2.929   -1.776  -0.381
H12   1.810   -3.182  0.081
H13   0.576   3.227   -0.722
H14   1.644   2.778   -2.054
H15   2.317   3.090   -0.453
H16   -0.410  -2.904  0.365
H17   -2.386  -1.927  0.797
H18   -3.951  -0.266  0.551
H19   -0.381  1.186   0.800

Bonds of each atom but hydrogen, with their lengths:
C1: C2 1.348, H11 1.079, H12 1.080
C2: C1 1.348, C3 1.432, C6 1.467
C3: C2 1.432, C4 1.210
C4: C3 1.210, C5 1.459
C5: C4 1.459, H13 1.088, H14 1.088, H15 1.087
C6: C2 1.467, C7 1.349, H16 1.085
C7: C6 1.349, B8 1.576, H17 1.090
B8: C7 1.576, O9 1.368, O10 1.354
O9: B8 1.368, H18 0.956
O10: B8 1.354, H19 0.960

Double bonds: C1=C2, C6=C7
Triple bond: C3#C4

C#CCC(=O)OP(=O)(O)O:

atom  x (Å)   y (Å)   z (Å)
C1    -2.101  -1.036  2.974
C2    -1.454  -1.179  1.971
C3    -0.673  -1.361  0.757
C4    -0.016  -0.094  0.275
O5    -0.120  0.995   0.770
O6    0.738   -0.355  -0.822
P7    1.443   0.817   -1.712
O8    2.393   0.255   -2.640
O9    0.196   1.545   -2.355
O10   1.991   1.829   -0.666
H11   -2.671  -0.907  3.861
H12   -1.296  -1.733  -0.057
H13   0.113   -2.103  0.900
H14   0.121   1.340   -3.292
H15   1.337   1.989   0.036

Bonds of each atom but hydrogen, with their lengths:
C1: C2 1.202, H11 1.062
C2: C1 1.202, C3 1.455
C3: C2 1.455, C4 1.506, H12 1.090, H13 1.090
C4: C3 1.506, O5 1.201, O6 1.356
O5: C4 1.201
O6: C4 1.356, P7 1.632
P7: O6 1.632, O8 1.442, O9 1.581, O10 1.555
O8: P7 1.442
O9: P7 1.581, H14 0.962
O10: P7 1.555, H15 0.973

Double bonds: C4=O5, P7=O8
Triple bond: C1#C2